# Tautomers (calculated, isolated molecules, 298.15 K, from a machine-learned potential, ±0.016 eV)

tautomer A	tautomer B	ΔH (A to B) (eV)	ΔG (A to B) (eV)
NC(O)=CN=C=S	NC(=O)CN=C=S	-0.769	-0.792
N=C(O)CN=C=S	NC(=O)CN=C=S	-0.517	-0.541
OC=CN=C=S	O=CCN=C=S	-0.085	-0.101
[O-][N+](O)=CN=C=S	O=[N+]([O-])CN=C=S	-0.362	-0.382
CC(O)=CN=[N+]=[N-]	CC(=O)CN=[N+]=[N-]	-0.197	-0.218
C=C(O)CN=[N+]=[N-]	CC(=O)CN=[N+]=[N-]	-0.481	-0.512
C=C(O)OCN=[N+]=[N-]	CC(=O)OCN=[N+]=[N-]	-1.142	-1.161
[N-]=[N+]=NCC(=N)O	[N-]=[N+]=NCC(N)=O	-0.525	-0.549
[N-]=[N+]=NC=C(N)O	[N-]=[N+]=NCC(N)=O	-0.886	-0.897
[N-]=[N+]=NC=CO	[N-]=[N+]=NCC=O	-0.115	-0.112
[N-]=[N+]=NCC=C(O)O	[N-]=[N+]=NCCC(=O)O	-1.011	-1.000
C#CCN=C(O)NC	C#CCNC(=O)NC	-0.632	-0.659
C#CCNC(O)=NC	C#CCNC(=O)NC	-0.728	-0.733
C#CCNC(O)=NCBr	C#CCNC(=O)NCBr	-0.608	-0.620
C#CCN=C(O)NCBr	C#CCNC(=O)NCBr	-0.621	-0.640
C#CCNC(O)=NC=C(O)OC	C#CCNC(=O)NCC(=O)OC	-1.626	-1.652
C#CCNC(=O)NC=C(O)OC	C#CCNC(=O)NCC(=O)OC	-0.997	-1.020
C#CCNC(O)=NCC(=O)OC	C#CCNC(=O)NCC(=O)OC	-0.622	-0.672
C#CCN=C(O)NC=C(O)OC	C#CCNC(=O)NCC(=O)OC	-1.567	-1.616
C#CCN=C(O)NCC(C)C	C#CCNC(=O)NCC(C)C	-0.643	-0.668
C#CCNC(O)=NCC(C)C	C#CCNC(=O)NCC(C)C	-0.723	-0.731